Bond strengths, computed (gas phase, 298.15 K, ±0.5 kcal/mol):

NC1CCCC(O)N1

| bond | radicals formed | bond dissociation enthalpy (kcal/mol) |
| --- | --- | --- |
| O-H | NC1CCCC([O])N1 + [H] (hydrogen atom) | 105.8 |
| N-H | [NH]C1CCCC(O)N1 + [H] (hydrogen atom) | 101.7 |
| C-H | NC1CC[CH]C(O)N1 + [H] (hydrogen atom) | 101.1 |
| C-H | NC1[CH]CCC(O)N1 + [H] (hydrogen atom) | 100.8 |
| C-H | NC1C[CH]CC(O)N1 + [H] (hydrogen atom) | 98.8 |
| N-H | NC1CCCC(O)[N]1 + [H] (hydrogen atom) | 95.1 |
| C-O | NC1CCC[CH]N1 + [OH] (hydroxyl radical) | 93.2 |
| C-H | NC1CCC[C](O)N1 + [H] (hydrogen atom) | 92.8 |
| C-H | N[C]1CCCC(O)N1 + [H] (hydrogen atom) | 90.7 |
| C-N | [NH2] (amino radical) + OC1CCC[CH]N1 | 82.9 |

O=C(O)c1cnsn1

| bond | radicals formed | bond dissociation enthalpy (kcal/mol) |
| --- | --- | --- |
| C-H | O=C(O)c1[c]nsn1 + [H] (hydrogen atom) | 115.1 |
| O-H | [O]C(=O)c1cnsn1 + [H] (hydrogen atom) | 111.4 |
| C-O | O=[C]c1cnsn1 + [OH] (hydroxyl radical) | 110.1 |
| C-C | O=[C]O + [c]1cnsn1 | 103.9 |